Acidities, calculated (isolated molecules, 298.15 K, ±1.9 kJ/mol)

**COC(=O)C(O)F**

ion formed       atom  deprotonation enthalpy (kJ/mol)
COC(=O)C([O-])F  O     1453
COC(=O)[C-](O)F  C     1579

**COC(=O)C(O)NC(C)=O**

ion formed               atom  deprotonation enthalpy (kJ/mol)
COC(=O)C(O)[N-]C(C)=O    N     1466
COC(=O)C([O-])NC(C)=O    O     1480
COC(=O)[C-](O)NC(C)=O    C     1512
[CH2-]C(=O)NC(O)C(=O)OC  C     1527

**COC(=O)C(O)O**

ion formed       atom  deprotonation enthalpy (kJ/mol)
COC(=O)C([O-])O  O     1493
COC(=O)[C-](O)O  C     1580

**COC(=O)C(O)OC**

ion formed        atom  deprotonation enthalpy (kJ/mol)
COC(=O)C([O-])OC  O     1493
COC(=O)[C-](O)OC  C     1577